Geometry (calculated, gas phase, Å, at the energy minimum)

O=Cc1cnncc1C[C@H]1CC[C@@H]1OC(F)(F)F, C11H11F3N2O2:

Rotational constants (GHz): 0.554, 0.356, 0.295

29
O=Cc1cnncc1C[C@H]1CC[C@@H]1OC(F)(F)F
H -1.561 -0.538 -1.220
C 0.382 -2.050 -1.988
C 1.622 1.547 1.288
N -1.680 1.994 2.932
H 0.602 1.621 -1.332
H 0.827 -0.215 -3.110
H 1.300 -2.555 -2.275
F 0.115 -2.907 2.293
F 1.450 -3.304 0.645
H -0.438 -2.764 -1.939
C -0.753 1.578 0.326
H 1.383 -0.755 -0.528
O 2.252 1.366 0.271
F 1.664 -1.499 1.786
O -0.131 -1.745 0.491
N -2.546 1.940 1.919
C -0.408 1.290 -1.107
H -2.866 1.715 -0.076
C 0.145 1.649 1.384
C -0.388 1.858 2.660
C -2.096 1.742 0.686
H 0.268 1.919 3.520
C -0.038 -0.769 -2.748
H 2.140 1.659 2.255
C 0.757 -2.353 1.282
C -0.538 -0.198 -1.399
H -1.103 1.835 -1.749
C 0.404 -1.191 -0.720
H -0.766 -0.871 -3.548

O=Cc1coc(C#COCC(=O)N[C@H]2CSC[C@H]3CCCC[C@H]32)c1, C18H21NO4S:

Rotational constants (GHz): 0.306, 0.129, 0.098

45
O=Cc1coc(C#COCC(=O)N[C@H]2CSC[C@H]3CCCC[C@H]32)c1
C 3.275 0.294 0.564
H 0.095 0.857 0.068
O -3.638 1.420 1.733
H 0.306 -1.404 1.039
C -0.261 -1.349 -4.753
C 2.229 -0.788 0.328
C -3.158 0.331 1.475
H 0.976 2.831 1.130
N -1.859 0.004 1.616
H -1.273 1.962 1.706
C 0.410 0.767 1.114
H 1.358 -0.790 2.299
H 1.425 -0.177 -3.868
C -4.076 -0.764 0.954
H -2.229 -2.404 -4.489
O -0.102 -0.755 -2.607
H 1.869 -0.727 -0.703
C -0.848 0.991 1.961
C 0.488 -0.702 -3.816
H 2.595 2.761 2.964
C 1.879 1.949 2.832
C -1.415 -1.843 -4.066
C -0.591 0.988 3.464
H 3.397 2.455 0.648
H -4.673 -0.349 0.145
H -1.530 1.164 3.987
C 1.036 -0.623 1.268
H -4.724 -1.103 1.756
H -1.575 -0.930 1.383
H 2.669 -1.778 0.454
O -3.384 -1.949 0.494
H 4.091 0.192 -0.153
H 2.319 1.829 -0.589
H -0.191 0.028 3.795
C 1.447 1.873 1.369
H 2.364 1.031 3.161
C -1.278 -1.462 -2.770
C 0.078 -1.489 -6.167
C -2.723 -1.784 -0.613
S 0.512 2.329 3.950
O -0.614 -2.075 -6.969
H 3.717 0.166 1.555
C 2.653 1.682 0.443
H 1.027 -1.018 -6.474
C -2.071 -1.646 -1.618

O=Cc1coc(C#COCC(=O)N[C@H]2CSC[C@H]3CCCC[C@@H]32)c1, C18H21NO4S:

Rotational constants (GHz): 0.274, 0.121, 0.101

45
O=Cc1coc(C#COCC(=O)N[C@H]2CSC[C@H]3CCCC[C@@H]32)c1
H 4.945 1.658 -1.975
C 3.933 0.569 -0.412
C 2.822 0.750 0.623
C 0.367 1.371 0.922
C -3.299 -4.470 -0.051
H -0.985 1.281 -0.715
O -3.145 -6.777 0.441
C -1.900 2.291 0.783
H -0.752 0.329 2.431
C -3.198 -0.901 -0.733
H -1.144 -4.600 0.518
H 1.236 0.384 -0.761
C -3.178 2.385 -0.036
O -1.893 2.751 1.911
H -3.306 3.402 -0.394
H 3.036 3.215 -2.446
H 3.117 1.546 1.317
H 4.529 2.626 -0.571
N -0.840 1.718 0.180
H -4.888 -5.958 -0.142
H 3.659 -0.253 -1.082
C -4.009 -3.298 -0.460
H 2.345 -1.352 0.777
O -3.179 1.557 -1.223
C -2.018 -4.068 0.189
C -3.210 0.282 -0.968
C 2.656 -0.531 1.429
H 3.603 -0.813 1.889
C 2.877 2.284 -1.899
O -1.880 -2.751 -0.043
C 1.766 2.465 -0.872
C 1.521 1.188 -0.065
H 0.583 2.200 1.596
H 2.039 3.265 -0.176
C 0.076 0.124 1.755
H -4.012 2.107 0.604
H 2.569 1.534 -2.633
C -3.817 -5.832 0.092
H -5.047 -3.216 -0.732
C -3.111 -2.278 -0.442
H 0.848 2.783 -1.366
H -0.209 -0.702 1.098
H 4.852 0.268 0.097
C 4.168 1.831 -1.230
S 1.472 -0.365 2.777